Proton affinities of N#CCNc1cccc(CO)c1 (calculated, gas phase, 298.15 K, ±0.5 kcal/mol)

ion formed	atom	proton affinity (kcal/mol)
N#CC[NH2+]c1cccc(CO)c1	N	209.0
N#CCNc1cccc(C[OH2+])c1	O	201.2
[NH+]#CCNc1cccc(CO)c1	N	193.8